Geometry, calculated (isolated molecules, Å, at the energy minimum)

O=Cc1cnc(C=O)nc1, C6H4N2O2

Rotational constants (GHz): 5.171, 0.733, 0.642

14
O=Cc1cnc(C=O)nc1
H 2.7716 1.7797 -0.1546
O -2.9223 -1.5290 -1.8541
O 2.6486 1.3528 1.8098
H -2.9708 -1.8944 0.1363
N -0.5549 -0.0972 -1.3834
C 0.2183 -0.0900 1.2428
C -1.2184 -0.6990 -0.3974
C 0.5549 0.5395 -1.0183
C 0.9962 0.5767 0.2997
N -0.8947 -0.7320 0.9005
H 0.5083 -0.0983 2.2851
C -2.4829 -1.4390 -0.7388
C 2.2345 1.2925 0.6766
H 1.1116 1.0378 -1.8042

C1N[C@@H]2OCOC[C@@H]2CO1, C6H11NO3

Rotational constants (GHz): 2.495, 1.243, 1.000

21
C1N[C@@H]2OCOC[C@@H]2CO1
C -2.0122 0.9931 0.5851
O -1.0113 1.9893 0.7162
C 1.8766 -0.1975 -0.3331
H 0.9145 -2.4962 -0.8114
H 0.6604 -2.9211 0.9185
H 2.6838 0.4376 0.0279
H 0.6330 1.2618 -1.2929
O 1.7531 -1.2659 0.5922
C -0.5791 -0.4098 -0.7279
H -2.9647 1.5130 0.5638
C 0.2623 1.3731 0.8100
O -0.5353 -1.4727 0.2114
H -2.0782 0.7474 -1.4267
H -0.4799 -0.8204 -1.7409
C 0.5683 0.5707 -0.4478
H 0.9912 2.1714 0.9396
N -1.8844 0.1909 -0.6055
H -1.9709 0.3248 1.4481
C 0.7111 -2.1112 0.1997
H 0.2988 0.7196 1.6874
H 2.1628 -0.5978 -1.3138

C1N[C@@H]2OCOC[C@H]2CO1, C6H11NO3

Rotational constants (GHz): 2.745, 1.116, 0.844

21
C1N[C@@H]2OCOC[C@H]2CO1
H 0.5857 -1.1543 -0.6055
N -1.2435 -1.4357 0.2930
H -2.9964 -1.4736 -0.8176
C 1.2889 1.3416 0.1513
C -0.1031 0.7400 0.1303
H 2.5620 -0.8674 0.5295
C -0.9239 1.0152 -1.1191
O -2.1730 0.3501 -1.0327
H -1.4795 -1.4484 -1.7539
O 1.9579 0.9163 1.3314
H 2.5181 -0.7367 2.3241
C -1.9978 -1.0533 -0.8736
H -1.1407 2.0752 -1.2361
O 0.7437 -1.0841 1.4430
C 0.0341 -0.7700 0.2688
H -1.7410 -1.1606 1.1326
C 2.0126 -0.4808 1.4002
H -0.6536 1.1017 1.0019
H -0.3812 0.6745 -2.0120
H 1.8580 1.0215 -0.7323
H 1.2727 2.4289 0.1767